Geometry and vibrations of CC(=O)N[C@H]1CCC(=O)[C@@H](C(C)C)C1, C11H19NO2 (calculated, isolated molecules, Å, at the energy minimum)

Vibrational wavenumbers, cm⁻¹: 38, 47, 52, 70, 90, 103, 138, 181, 213, 237, 256, 265, 282, 301, 349, 383, 384, 412, 443, 461, 513, 546, 589, 635, 646, 714, 762, 833, 865, 901, 926, 932, 963, 978, 996, 1008, 1021, 1036, 1060, 1073, 1088, 1144, 1147, 1159, 1185, 1196, 1221, 1247, 1271, 1280, 1292, 1323, 1339, 1347, 1359, 1385, 1391, 1395, 1404, 1408, 1415, 1425, 1477, 1480, 1492, 1495, 1496, 1504, 1511, 1515, 1519, 1545, 1743, 1770, 2984, 3015, 3029, 3030, 3033, 3036, 3050, 3056, 3058, 3086, 3100, 3106, 3107, 3110, 3120, 3126, 3142, 3150, 3648
Zero-point energy: 182.5 kcal/mol
Entropy at 298.15 K (vibrations below 60 cm^-1 counted as 60): 521.3 J/(mol K)
Rotational constants (GHz): 1.017, 0.414, 0.330

33
CC(=O)N[C@H]1CCC(=O)[C@@H](C(C)C)C1 C11H19NO2
C 0.7885 -3.9371 2.0981
C 1.1092 -2.6202 1.4354
O 1.9277 -1.8443 1.8982
N 0.4460 -2.3614 0.2769
C 0.6369 -1.1158 -0.4413
C 0.2353 -1.2928 -1.8967
C 0.4416 0.0048 -2.6778
C -0.2272 1.1846 -2.0019
O -0.9582 1.9346 -2.6110
C 0.1014 1.3555 -0.5276
C -0.5910 2.5681 0.1021
C -2.0825 2.3470 0.3326
C 0.0970 2.9748 1.4004
C -0.1488 0.0259 0.1969
H -0.0084 -4.4856 1.6002
H 0.5075 -3.7462 3.1305
H 1.6900 -4.5458 2.1056
H -0.2776 -2.9901 -0.0219
H 1.7021 -0.8818 -0.3784
H -0.8210 -1.5779 -1.9428
H 0.8109 -2.0998 -2.3508
H 0.0622 -0.0692 -3.6944
H 1.5125 0.2228 -2.7287
H 1.1860 1.5305 -0.4964
H -0.4870 3.3854 -0.6143
H -2.5474 3.2746 0.6656
H -2.2557 1.5992 1.1078
H -2.5838 2.0297 -0.5801
H -0.3721 3.8665 1.8157
H 1.1535 3.1927 1.2409
H 0.0268 2.1872 2.1519
H 0.1384 0.1095 1.2445
H -1.2127 -0.2253 0.1608